**Bond dissociation enthalpy by substituent (calculated, gas phase, 298.15 K, ±2 kJ/mol)**

substituent: molecule; product; bond dissociation enthalpy (kJ/mol)
methyl: C#CCNC(=O)OCC; C#C[CH2] + CCOC([NH])=O; 344.0
aminomethyl: C#CCNC(=O)OCCN; C#C[CH2] + [NH]C(=O)OCCN; 344.0
carbamoyl: C#CCNC(=O)OCC(N)=O; C#C[CH2] + [NH]C(=O)OCC(N)=O; 347.2
carboxy: C#CCNC(=O)OCC(=O)O; C#C[CH2] + [NH]C(=O)OCC(=O)O; 347.2
trifluoromethyl: C#CCNC(=O)OCC(F)(F)F; C#C[CH2] + [NH]C(=O)OCC(F)(F)F; 349.9
hydroxymethyl: C#CCNC(=O)OCCO; C#C[CH2] + [NH]C(=O)OCCO; 348.9
amino: C#CCNC(=O)OCN; C#C[CH2] + [NH]C(=O)OCN; 338.5
vinyl: C#CCNC(=O)OCC=C; C#C[CH2] + C=CCOC([NH])=O; 345.5
methoxycarbonyl: C#CCNC(=O)OCC(=O)OC; C#C[CH2] + COC(=O)COC([NH])=O; 346.5
methylthio: C#CCNC(=O)OCSC; C#C[CH2] + CSCOC([NH])=O; 346.1
chloro: C#CCNC(=O)OCCl; C#C[CH2] + [NH]C(=O)OCCl; 349.7
acetamido: C#CCNC(=O)OCNC(C)=O; C#C[CH2] + CC(=O)NCOC([NH])=O; 348.8
cyclopropyl: C#CCNC(=O)OCC1CC1; C#C[CH2] + [NH]C(=O)OCC1CC1; 345.4
methoxy: C#CCNC(=O)OCOC; C#C[CH2] + COCOC([NH])=O; 348.3
bromo: C#CCNC(=O)OCBr; C#C[CH2] + [NH]C(=O)OCBr; 351.6
tert-butyl: C#CCNC(=O)OCC(C)(C)C; C#C[CH2] + CC(C)(C)COC([NH])=O; 343.3
cyano: C#CCNC(=O)OCC#N; C#C[CH2] + N#CCOC([NH])=O; 350.3
H: C#CCNC(=O)OC; C#C[CH2] + COC([NH])=O; 344.0
fluoro: C#CCNC(=O)OCF; C#C[CH2] + [NH]C(=O)OCF; 350.4
isopropyl: C#CCNC(=O)OCC(C)C; C#C[CH2] + CC(C)COC([NH])=O; 344.1
hydroxy: C#CCNC(=O)OCO; C#C[CH2] + [NH]C(=O)OCO; 349.6
methylsulfonyl: C#CCNC(=O)OCS(C)(=O)=O; C#C[CH2] + CS(=O)(=O)COC([NH])=O; 353.1
dimethylamino: C#CCNC(=O)OCN(C)C; C#C[CH2] + CN(C)COC([NH])=O; 343.9
nitro: C#CCNC(=O)OC[N+](=O)[O-]; C#C[CH2] + [NH]C(=O)OC[N+](=O)[O-]; 353.2
ethyl: C#CCNC(=O)OCCC; C#C[CH2] + CCCOC([NH])=O; 343.7
benzyl: C#CCNC(=O)OCCc1ccccc1; C#C[CH2] + [NH]C(=O)OCCc1ccccc1; 344.6
phenyl: C#CCNC(=O)OCc1ccccc1; C#C[CH2] + [NH]C(=O)OCc1ccccc1; 345.2
acetyl: C#CCNC(=O)OCC(C)=O; C#C[CH2] + CC(=O)COC([NH])=O; 345.8
acetoxy: C#CCNC(=O)OCOC(C)=O; C#C[CH2] + CC(=O)OCOC([NH])=O; 350.1
mercapto: C#CCNC(=O)OCS; C#C[CH2] + [NH]C(=O)OCS; 347.8
formyl: C#CCNC(=O)OCC=O; C#C[CH2] + [NH]C(=O)OCC=O; 346.4
ethynyl: C#CCNC(=O)OCC#C; C#C[CH2] + C#CCOC([NH])=O; 346.2

methoxycarbonyl: COC(=O)c1ccc2ccc(C=O)cc2n1; COC(=O)c1ccc2[c]cc(C=O)cc2n1 + [H]; 473.2
acetyl: CC(=O)c1ccc2ccc(C=O)cc2n1; CC(=O)c1ccc2[c]cc(C=O)cc2n1 + [H]; 473.4
ethyl: CCc1ccc2ccc(C=O)cc2n1; CCc1ccc2[c]cc(C=O)cc2n1 + [H]; 472.1
acetamido: CC(=O)Nc1ccc2ccc(C=O)cc2n1; CC(=O)Nc1ccc2[c]cc(C=O)cc2n1 + [H]; 472.8
phenyl: O=Cc1ccc2ccc(-c3ccccc3)nc2c1; O=Cc1c[c]c2ccc(-c3ccccc3)nc2c1 + [H]; 472.2
carbamoyl: NC(=O)c1ccc2ccc(C=O)cc2n1; NC(=O)c1ccc2[c]cc(C=O)cc2n1 + [H]; 473.7
tert-butyl: CC(C)(C)c1ccc2ccc(C=O)cc2n1; CC(C)(C)c1ccc2[c]cc(C=O)cc2n1 + [H]; 472.0
methylthio: CSc1ccc2ccc(C=O)cc2n1; CSc1ccc2[c]cc(C=O)cc2n1 + [H]; 472.4
isopropyl: CC(C)c1ccc2ccc(C=O)cc2n1; CC(C)c1ccc2[c]cc(C=O)cc2n1 + [H]; 472.1
H: O=Cc1ccc2cccnc2c1; O=Cc1c[c]c2cccnc2c1 + [H]; 472.5
cyano: N#Cc1ccc2ccc(C=O)cc2n1; N#Cc1ccc2[c]cc(C=O)cc2n1 + [H]; 474.3
amino: Nc1ccc2ccc(C=O)cc2n1; Nc1ccc2[c]cc(C=O)cc2n1 + [H]; 471.6
dimethylamino: CN(C)c1ccc2ccc(C=O)cc2n1; CN(C)c1ccc2[c]cc(C=O)cc2n1 + [H]; 471.0
formyl: O=Cc1ccc2ccc(C=O)nc2c1; O=Cc1c[c]c2ccc(C=O)nc2c1 + [H]; 473.7
hydroxymethyl: O=Cc1ccc2ccc(CO)nc2c1; O=Cc1c[c]c2ccc(CO)nc2c1 + [H]; 473.2
vinyl: C=Cc1ccc2ccc(C=O)cc2n1; C=Cc1ccc2[c]cc(C=O)cc2n1 + [H]; 472.4
nitro: O=Cc1ccc2ccc([N+](=O)[O-])nc2c1; O=Cc1c[c]c2ccc([N+](=O)[O-])nc2c1 + [H]; 474.5
chloro: O=Cc1ccc2ccc(Cl)nc2c1; O=Cc1c[c]c2ccc(Cl)nc2c1 + [H]; 473.4
aminomethyl: NCc1ccc2ccc(C=O)cc2n1; NCc1ccc2[c]cc(C=O)cc2n1 + [H]; 472.3
trifluoromethyl: O=Cc1ccc2ccc(C(F)(F)F)nc2c1; O=Cc1c[c]c2ccc(C(F)(F)F)nc2c1 + [H]; 473.9
fluoro: O=Cc1ccc2ccc(F)nc2c1; O=Cc1c[c]c2ccc(F)nc2c1 + [H]; 473.4
methoxy: COc1ccc2ccc(C=O)cc2n1; COc1ccc2[c]cc(C=O)cc2n1 + [H]; 472.3
cyclopropyl: O=Cc1ccc2ccc(C3CC3)nc2c1; O=Cc1c[c]c2ccc(C3CC3)nc2c1 + [H]; 472.0
carboxy: O=Cc1ccc2ccc(C(=O)O)nc2c1; O=Cc1c[c]c2ccc(C(=O)O)nc2c1 + [H]; 474.7
methyl: Cc1ccc2ccc(C=O)cc2n1; Cc1ccc2[c]cc(C=O)cc2n1 + [H]; 472.1
mercapto: O=Cc1ccc2ccc(S)nc2c1; O=Cc1c[c]c2ccc(S)nc2c1 + [H]; 472.8
ethynyl: C#Cc1ccc2ccc(C=O)cc2n1; C#Cc1ccc2[c]cc(C=O)cc2n1 + [H]; 473.0
methylsulfonyl: CS(=O)(=O)c1ccc2ccc(C=O)cc2n1; CS(=O)(=O)c1ccc2[c]cc(C=O)cc2n1 + [H]; 474.3
acetoxy: CC(=O)Oc1ccc2ccc(C=O)cc2n1; CC(=O)Oc1ccc2[c]cc(C=O)cc2n1 + [H]; 473.1
hydroxy: O=Cc1ccc2ccc(O)nc2c1; O=Cc1c[c]c2ccc(O)nc2c1 + [H]; 472.7
bromo: O=Cc1ccc2ccc(Br)nc2c1; O=Cc1c[c]c2ccc(Br)nc2c1 + [H]; 473.5

acetamido: CC(=O)Nc1cncc(C(N)=O)c1; CC(=O)Nc1[c]c(C(N)=O)cnc1 + [H]; 460.8
phenyl: NC(=O)c1cncc(-c2ccccc2)c1; NC(=O)c1[c]c(-c2ccccc2)cnc1 + [H]; 464.7
methylsulfonyl: CS(=O)(=O)c1cncc(C(N)=O)c1; CS(=O)(=O)c1[c]c(C(N)=O)cnc1 + [H]; 469.4
fluoro: NC(=O)c1cncc(F)c1; NC(=O)c1[c]c(F)cnc1 + [H]; 476.4
acetoxy: CC(=O)Oc1cncc(C(N)=O)c1; CC(=O)Oc1[c]c(C(N)=O)cnc1 + [H]; 462.6
cyano: N#Cc1cncc(C(N)=O)c1; N#Cc1[c]c(C(N)=O)cnc1 + [H]; 470.5
hydroxy: NC(=O)c1cncc(O)c1; NC(=O)c1[c]c(O)cnc1 + [H]; 472.3
bromo: NC(=O)c1cncc(Br)c1; NC(=O)c1[c]c(Br)cnc1 + [H]; 469.5
H: NC(=O)c1cccnc1 (3-carbamoylpyridine); NC(=O)c1[c]ccnc1 + [H]; 464.0
carbamoyl: NC(=O)c1cncc(C(N)=O)c1; NC(=O)c1[c]c(C(N)=O)cnc1 + [H]; 462.2
benzyl: NC(=O)c1cncc(Cc2ccccc2)c1; NC(=O)c1[c]c(Cc2ccccc2)cnc1 + [H]; 463.8
aminomethyl: NCc1cncc(C(N)=O)c1; NCc1[c]c(C(N)=O)cnc1 + [H]; 464.0
chloro: NC(=O)c1cncc(Cl)c1; NC(=O)c1[c]c(Cl)cnc1 + [H]; 471.8
amino: NC(=O)c1cncc(N)c1; NC(=O)c1[c]c(N)cnc1 + [H]; 470.3
cyclopropyl: NC(=O)c1cncc(C2CC2)c1; NC(=O)c1[c]c(C2CC2)cnc1 + [H]; 463.9
nitro: NC(=O)c1cncc([N+](=O)[O-])c1; NC(=O)c1[c]c([N+](=O)[O-])cnc1 + [H]; 473.9
trifluoromethyl: NC(=O)c1cncc(C(F)(F)F)c1; NC(=O)c1[c]c(C(F)(F)F)cnc1 + [H]; 468.7
methoxycarbonyl: COC(=O)c1cncc(C(N)=O)c1; COC(=O)c1[c]c(C(N)=O)cnc1 + [H]; 467.3
formyl: NC(=O)c1cncc(C=O)c1; NC(=O)c1[c]c(C=O)cnc1 + [H]; 470.2
ethyl: CCc1cncc(C(N)=O)c1; CCc1[c]c(C(N)=O)cnc1 + [H]; 463.8
isopropyl: CC(C)c1cncc(C(N)=O)c1; CC(C)c1[c]c(C(N)=O)cnc1 + [H]; 462.2
mercapto: NC(=O)c1cncc(S)c1; NC(=O)c1[c]c(S)cnc1 + [H]; 467.0
hydroxymethyl: NC(=O)c1cncc(CO)c1; NC(=O)c1[c]c(CO)cnc1 + [H]; 464.7
dimethylamino: CN(C)c1cncc(C(N)=O)c1; CN(C)c1[c]c(C(N)=O)cnc1 + [H]; 463.5
methoxy: COc1cncc(C(N)=O)c1; COc1[c]c(C(N)=O)cnc1 + [H]; 469.8
acetyl: CC(=O)c1cncc(C(N)=O)c1; CC(=O)c1[c]c(C(N)=O)cnc1 + [H]; 463.1
tert-butyl: CC(C)(C)c1cncc(C(N)=O)c1; CC(C)(C)c1[c]c(C(N)=O)cnc1 + [H]; 460.1
methylthio: CSc1cncc(C(N)=O)c1; CSc1[c]c(C(N)=O)cnc1 + [H]; 468.7
methyl: Cc1cncc(C(N)=O)c1; Cc1[c]c(C(N)=O)cnc1 + [H]; 463.5
carboxy: NC(=O)c1cncc(C(=O)O)c1; NC(=O)c1[c]c(C(=O)O)cnc1 + [H]; 467.7
ethynyl: C#Cc1cncc(C(N)=O)c1; C#Cc1[c]c(C(N)=O)cnc1 + [H]; 468.5
vinyl: C=Cc1cncc(C(N)=O)c1; C=Cc1[c]c(C(N)=O)cnc1 + [H]; 463.3